## Geometry, calculated (isolated molecules, Å, at the energy minimum)

### CC(C)[C@@H]1C[C@H]1S(=O)(=O)c1ccnc2c1CCC2, C14H19NO2S

Rotational constants (GHz): 0.503, 0.331, 0.265

37
CC(C)[C@@H]1C[C@H]1S(=O)(=O)c1ccnc2c1CCC2 C14H19NO2S
H 3.254 -2.634 -0.645
C -1.527 1.977 -0.994
H -2.323 0.518 1.226
H -2.265 2.456 -0.341
C -2.165 -0.125 0.371
H 3.686 0.296 0.051
N 2.501 -0.510 2.622
H 0.627 1.860 -1.121
H 1.481 -0.401 4.409
C -3.148 -0.069 -0.773
H 1.161 -0.549 -1.346
H -2.727 2.269 -2.779
C -0.132 2.307 -0.475
C 0.062 -1.281 1.469
H 0.930 -2.282 -1.171
O -1.366 -2.464 -0.379
H 0.036 3.384 -0.463
C 1.470 -1.429 -0.774
H -0.713 -1.100 3.468
H 0.019 1.924 0.535
C 2.389 -0.803 1.333
H 4.456 -1.108 0.781
H -3.972 0.619 -0.647
H -1.582 3.576 -2.456
H -3.377 -1.002 -1.265
C 3.527 -0.743 0.352
C 1.384 -0.622 3.355
C -1.727 2.497 -2.412
C -1.772 0.490 -0.942
S -1.536 -1.692 0.818
H -1.112 -0.117 -1.551
H -1.006 2.035 -3.089
O -2.320 -2.201 1.904
C 1.205 -1.193 0.690
H 3.423 -1.295 -1.778
C 0.155 -1.003 2.833
C 3.002 -1.587 -0.818

### CC(C)[C@@H]1C[C@@]2(C[C@H](Cc3ccncc3)N(C)C)C[C@H]2C[C@@H]1F, C20H31FN2

Rotational constants (GHz): 0.348, 0.179, 0.144

54
CC(C)[C@@H]1C[C@@]2(C[C@H](Cc3ccncc3)N(C)C)C[C@H]2C[C@@H]1F C20H31FN2
H -0.644 -2.678 1.154
C -0.069 3.743 -0.194
H 3.568 -1.677 -0.520
H -0.250 3.827 0.877
H -5.443 -2.708 1.220
H 1.333 -2.526 -0.572
C 2.270 4.579 0.086
H 2.095 -1.554 1.470
F 0.302 1.528 1.681
C 2.443 0.573 1.928
C -2.336 -1.369 1.113
C 1.725 -0.443 -0.396
C -0.591 -1.561 -0.694
C 2.315 -0.611 0.987
H 2.162 4.653 1.169
H 2.978 2.079 -0.144
H 1.976 5.541 -0.334
C -4.653 -1.971 1.290
C 1.294 0.942 -0.836
H -2.042 -1.191 -2.867
C -0.901 -1.675 0.804
C 0.920 -1.594 -0.967
C -4.068 0.180 1.723
H 0.209 1.015 -0.768
C 1.891 2.080 -0.009
H 1.535 3.461 -1.570
H -0.266 -0.971 1.340
H 3.325 4.421 -0.140
H -1.556 -4.593 -1.806
C 3.197 -0.704 -0.231
H -4.384 1.175 2.010
H 3.886 0.112 -0.403
H -1.990 0.707 1.572
H -0.660 -4.198 -0.344
H -0.359 4.686 -0.658
C -0.824 -3.908 -1.380
H -0.637 -2.123 -3.428
H 3.491 0.862 2.041
N -5.034 -0.738 1.637
H 1.077 -1.619 -2.050
H -3.102 -3.345 0.734
H 1.909 2.651 2.089
C -2.726 -0.081 1.476
C -3.339 -2.330 1.021
H 1.556 1.085 -1.888
H 2.078 0.305 2.919
C -1.563 -2.168 -2.833
H -0.984 -0.597 -1.024
C 1.403 3.460 -0.483
H -0.725 2.965 -0.580
N -1.349 -2.558 -1.454
C 1.668 1.789 1.466
H -2.226 -2.889 -3.309
H 0.120 -4.043 -1.928

### CC(C)[C@@H]1C[C@]2(C[C@H](Cc3ccncc3)N(C)C)C[C@@H]2C[C@H]1F, C20H31FN2

Rotational constants (GHz): 0.442, 0.147, 0.129

54
CC(C)[C@@H]1C[C@]2(C[C@H](Cc3ccncc3)N(C)C)C[C@@H]2C[C@H]1F C20H31FN2
C 5.299 -1.904 0.573
C -1.582 1.410 0.181
C 1.260 0.370 -0.566
H 0.583 -1.676 0.934
H 0.974 0.431 0.488
H 2.001 -2.355 0.118
H 0.373 -2.869 -0.350
C -2.909 0.128 1.975
H -1.065 -0.701 2.772
H -2.468 -1.387 -1.771
H -1.058 0.100 -3.010
C 4.287 -1.012 2.400
H -0.776 1.557 0.900
H -2.239 2.277 0.282
C 3.504 -0.172 1.621
H -1.225 1.043 3.007
H 3.107 0.568 -1.684
H 0.828 2.439 -0.904
H 6.026 -2.601 0.177
H 2.925 1.699 -0.359
H -4.057 0.887 -0.566
H 4.708 -1.180 -1.358
C -1.703 0.533 -2.257
C 0.968 -2.013 -0.028
C -3.444 -0.018 -0.513
H -2.748 2.490 -2.015
H -4.273 1.165 3.286
H 2.807 0.506 2.097
H 0.808 1.480 -2.368
H -1.685 -0.711 0.433
H -2.162 -0.066 3.997
H 1.223 -0.568 -3.030
C -1.773 0.099 2.993
C 2.774 0.657 -0.648
C -3.869 1.274 2.280
H -1.297 2.543 -3.114
H -3.630 -0.370 -2.622
N 0.828 -0.952 -1.009
N 5.176 -1.878 1.902
H -4.711 1.295 1.589
C 1.338 -1.366 -2.299
F -4.318 -1.051 -0.160
C -0.997 1.374 -1.229
H -3.364 2.241 2.234
C -1.815 2.031 -2.315
C 4.558 -1.103 -0.289
H -3.467 -0.805 2.076
H 0.764 -2.225 -2.649
C 0.507 1.476 -1.316
C -2.848 -0.366 -1.861
H 4.200 -0.991 3.479
C -2.363 0.144 0.540
C 3.623 -0.215 0.232
H 2.397 -1.661 -2.276

### CC(C)[C@@H]1C[C@@]2(S(N)(=O)=O)C[C@H]2[C@@H]1C, C10H19NO2S

Rotational constants (GHz): 1.216, 0.384, 0.353

33
CC(C)[C@@H]1C[C@@]2(S(N)(=O)=O)C[C@H]2[C@@H]1C C10H19NO2S
N -1.355 -0.774 3.688
H -0.088 -2.511 -2.023
C 0.460 -1.681 -1.577
H 0.910 -2.045 -0.652
H 2.263 1.891 0.861
O -0.070 -2.461 2.427
C -2.389 -0.006 0.425
C 1.532 1.493 -2.496
H 0.869 2.352 -2.618
H -0.921 -0.169 -2.240
C -1.142 -0.570 1.045
O -2.550 -2.387 2.194
C 0.126 0.246 0.937
C -0.487 -0.517 -1.300
H -2.281 -0.770 4.092
H 1.260 -1.404 -2.261
H 0.981 -0.384 1.191
H -2.376 1.040 0.156
H 0.122 1.102 1.610
H 2.524 1.787 -2.840
C -1.562 -0.995 -0.344
C 0.182 0.659 -0.547
H -3.326 -0.383 0.805
C 2.141 2.190 -0.178
S -1.292 -1.723 2.341
H -0.459 1.538 -0.677
H -1.994 -1.975 -0.490
C 1.572 1.063 -1.034
H 2.235 0.198 -0.938
H 3.115 2.503 -0.554
H 1.172 0.698 -3.148
H -0.648 -1.060 4.350
H 1.479 3.059 -0.205

### CC(C)[C@@H]1C[C@]2(S(N)(=O)=O)C[C@@H]2[C@H]1C, C10H19NO2S

Rotational constants (GHz): 1.159, 0.394, 0.356

33
CC(C)[C@@H]1C[C@]2(S(N)(=O)=O)C[C@@H]2[C@H]1C C10H19NO2S
H -1.051 1.572 -1.115
C 1.586 -0.026 0.000
H 0.594 -0.898 1.708
H 1.532 1.118 -1.931
H 0.945 1.823 1.034
H -0.257 -1.104 -2.353
N 2.747 -2.001 -1.334
O 3.557 -1.417 0.923
H -3.556 0.282 0.438
C 0.483 -0.846 0.627
C -0.494 0.634 -1.092
C 1.588 1.458 0.248
C -1.590 0.609 1.270
H -2.819 1.785 -0.114
H -0.945 -0.577 2.997
H -2.442 0.311 3.235
O 3.960 0.157 -0.968
H 0.542 -1.865 0.244
C -1.857 -0.248 2.505
H -2.431 -1.135 2.229
H 2.538 1.960 0.144
C -0.800 -0.156 -2.360
H -0.987 1.470 1.570
S 3.128 -0.785 -0.284
C -0.850 -0.186 0.180
C -2.928 1.123 0.742
H 3.086 -1.797 -2.263
H -1.542 -0.982 -0.113
H -0.501 0.397 -3.250
C 0.994 0.912 -1.016
H -1.865 -0.374 -2.435
H 3.096 -2.882 -0.985
H -3.461 1.670 1.519